**Isomers (computed, isolated molecules, 298.15 K)**

**C12H14ClF (±3 kJ/mol)**

isomer	ΔH relative to the lowest isomer listed (kJ/mol)
Fc1ccc(C[C@@H](Cl)C2CCC2)cc1	65.4
FC[C@@H]1CC[C@H](c2ccc(Cl)cc2)C1	0.0
Fc1ccc(CC[C@@H](Cl)C2CC2)cc1	70.8
F[C@@H](CC1CCC1)c1ccc(Cl)cc1	74.4

**C10H9NO3 (±3 kJ/mol)**

isomer	ΔH relative to the lowest isomer listed (kJ/mol)
O=C(O)CC(=O)/C=C/c1ccncc1	54.1
N#Cc1ccc([C@@H](O)[C@@H](O)C=O)cc1	97.0
C/C(=C/C=O)c1ccc([N+](=O)[O-])cc1	354.9
O=C(O)/C=C/C(=O)Cc1ccncc1	63.2
COC=C=Cc1ccc([N+](=O)[O-])cc1	492.9
COc1ccc(C=C=C[N+](=O)[O-])cc1	496.3
C=CC(=O)Cc1ccc([N+](=O)[O-])cc1	354.9
N#Cc1ccc(C[C@@H](O)C(=O)O)cc1	0.0
CC(=O)/C=C/c1ccc([N+](=O)[O-])cc1	331.2
O=[N+]([O-])c1ccc(C=C=CCO)cc1	458.1
O=C(/C=C/[N+](=O)[O-])Cc1ccccc1	366.0
N#Cc1ccc(C(O)(O)CC=O)cc1	60.9

**C12H19NO2S (±1.1 kJ/mol)**

isomer	ΔH relative to the lowest isomer listed (kJ/mol)
C[C@@]1(OCc2ccns2)CCC[C@@H]1CCO	0.0
C[C@@]1(OCc2ccns2)CCC[C@H]1CCO	0.4

**C18H22N4O (±4 kJ/mol)**

isomer	ΔH relative to the lowest isomer listed (kJ/mol)
C#C[C@@H]1CC[C@@H](CCn2ncnn2)Cc2cc(CCO)ccc21	259.0
N[C@@H]1CCC[C@@]2(NC(=O)c3ccnc4cnccc34)CC[C@H]2C1	0.0
CCc1c[nH]c(CCCc2cc(CCc3cncnc3)no2)c1	124.3
C#Cc1cnnn1C(=O)NC(C)(C)CCCCc1ccccc1	188.3
O=C(N[C@@H]1CN[C@H](CCc2cnc[nH]2)[C@@H]2C[C@@H]21)c1ccccc1	28.7

**C12H19N3O2S (±1.2 kJ/mol)**

isomer	ΔH relative to the lowest isomer listed (kJ/mol)
CS/C(=N/O)Oc1ccnc(CNC(C)(C)C)c1	0.0
CS/C(=N\O)Oc1ccnc(CNC(C)(C)C)c1	4.4

**C8H9NO3 (±0.9 kJ/mol)**

isomer	ΔH relative to the lowest isomer listed (kJ/mol)
NC(=O)[C@H]1C=C[C@H](C(=O)O)C=C1	11.7
NC(=O)[C@H]1C=C[C@@H](C(=O)O)C=C1	0.0